Conformers (computed, isolated molecules, atoms numbered as in the SMILES, hydrogens last, ±0.4 kJ/mol):

O=C(NCO)c1cccc(CO)c1

conformer	shape	relative energy (kJ/mol)
1	O1-C2-N3-C4 4°; C2-N3-C4-O5 64°; N3-C4-O5-H17 -68°; O1-C2-C6-C7 -20°; C9-C10-C11-O12 -130°; hydrogen bond O5-H···O1 2.28 Å	0.00
2	O1-C2-N3-C4 5°; C2-N3-C4-O5 63°; N3-C4-O5-H17 -67°; O1-C2-C6-C7 157°; C9-C10-C11-O12 -39°; hydrogen bond O5-H···O1 2.27 Å	0.10
3	O1-C2-N3-C4 5°; C2-N3-C4-O5 64°; N3-C4-O5-H17 -68°; O1-C2-C6-C7 -18°; C9-C10-C11-O12 149°; hydrogen bond O5-H···O1 2.28 Å	0.16
4	O1-C2-N3-C4 4°; C2-N3-C4-O5 63°; N3-C4-O5-H17 -67°; O1-C2-C6-C7 -19°; C9-C10-C11-O12 -168°; hydrogen bond O5-H···O1 2.26 Å	1.64
5	O1-C2-N3-C4 -5°; C2-N3-C4-O5 -65°; N3-C4-O5-H17 68°; O1-C2-C6-C7 -160°; C9-C10-C11-O12 -4°	2.44

O=C(NCO)c1cccc(O)c1

conformer	shape	relative energy (kJ/mol)
1	O1-C2-N3-C4 4°; C2-N3-C4-O5 64°; N3-C4-O5-H16 -68°; O1-C2-C6-C7 161°; C9-C10-O11-H20 -180°; hydrogen bond O5-H···O1 2.29 Å	0.00
2	O1-C2-N3-C4 5°; C2-N3-C4-O5 64°; N3-C4-O5-H16 -67°; O1-C2-C6-C7 -21°; C9-C10-O11-H20 1°; hydrogen bond O5-H···O1 2.28 Å	2.69
3	O1-C2-N3-C4 3°; C2-N3-C4-O5 65°; N3-C4-O5-H16 -68°; O1-C2-C6-C7 21°; C9-C10-O11-H20 -1°; hydrogen bond O5-H···O1 2.30 Å	5.74
4	O1-C2-N3-C4 -4°; C2-N3-C4-O5 -66°; N3-C4-O5-H16 68°; O1-C2-C6-C7 158°; C9-C10-O11-H20 0°	6.17

O=C(NCO)c1cccc(S)c1

conformer	shape	relative energy (kJ/mol)
1	O1-C2-N3-C4 -5°; C2-N3-C4-O5 -64°; N3-C4-O5-H16 68°; O1-C2-C6-C7 -160°; C9-C10-S11-H20 178°; hydrogen bond O5-H···O1 2.29 Å	0.00
2	O1-C2-N3-C4 -4°; C2-N3-C4-O5 -64°; N3-C4-O5-H16 67°; O1-C2-C6-C7 -157°; C9-C10-S11-H20 2°; hydrogen bond O5-H···O1 2.27 Å	1.27
3	O1-C2-N3-C4 5°; C2-N3-C4-O5 65°; N3-C4-O5-H16 -68°; O1-C2-C6-C7 -163°; C9-C10-S11-H20 177°	2.81
4	O1-C2-N3-C4 -5°; C2-N3-C4-O5 -66°; N3-C4-O5-H16 68°; O1-C2-C6-C7 -23°; C9-C10-S11-H20 -2°	4.63

O=C(NCS)c1cccc(-c2ccccc2)c1

conformer	shape	relative energy (kJ/mol)
1	O1-C2-N3-C4 -6°; C2-N3-C4-S5 -76°; N3-C4-S5-H21 69°; O1-C2-C6-C7 -160°; C9-C10-C11-C12 -37°	0.00
2	O1-C2-N3-C4 -7°; C2-N3-C4-S5 -75°; N3-C4-S5-H21 69°; O1-C2-C6-C7 20°; C9-C10-C11-C12 -141°	0.09
3	O1-C2-N3-C4 7°; C2-N3-C4-S5 75°; N3-C4-S5-H21 -69°; O1-C2-C6-C7 -19°; C9-C10-C11-C12 38°	0.62
4	O1-C2-N3-C4 -9°; C2-N3-C4-S5 -77°; N3-C4-S5-H21 70°; O1-C2-C6-C7 157°; C9-C10-C11-C12 142°	2.80
5	O1-C2-N3-C4 -4°; C2-N3-C4-S5 167°; N3-C4-S5-H21 -69°; O1-C2-C6-C7 -157°; C9-C10-C11-C12 -37°	8.15

O=C(NCS)c1cccc(Br)c1

conformer	shape	relative energy (kJ/mol)
1	O1-C2-N3-C4 7°; C2-N3-C4-S5 74°; N3-C4-S5-H16 -69°; O1-C2-C6-C7 -21°	0.00
2	O1-C2-N3-C4 -8°; C2-N3-C4-S5 -77°; N3-C4-S5-H16 70°; O1-C2-C6-C7 154°	3.05
3	O1-C2-N3-C4 4°; C2-N3-C4-S5 -171°; N3-C4-S5-H16 70°; O1-C2-C6-C7 -23°	8.10
4	O1-C2-N3-C4 -4°; C2-N3-C4-S5 -142°; N3-C4-S5-H16 -84°; O1-C2-C6-C7 -24°	11.00
5	O1-C2-N3-C4 4°; C2-N3-C4-S5 143°; N3-C4-S5-H16 84°; O1-C2-C6-C7 -154°	11.51

O=C(NCS)c1cccc(Cl)c1

conformer	shape	relative energy (kJ/mol)
1	O1-C2-N3-C4 -7°; C2-N3-C4-S5 -74°; N3-C4-S5-H16 69°; O1-C2-C6-C7 22°	0.00
2	O1-C2-N3-C4 9°; C2-N3-C4-S5 78°; N3-C4-S5-H16 -70°; O1-C2-C6-C7 -151°	3.03
3	O1-C2-N3-C4 -4°; C2-N3-C4-S5 170°; N3-C4-S5-H16 -71°; O1-C2-C6-C7 24°	8.13
4	O1-C2-N3-C4 -4°; C2-N3-C4-S5 171°; N3-C4-S5-H16 -71°; O1-C2-C6-C7 -156°	8.51
5	O1-C2-N3-C4 -4°; C2-N3-C4-S5 -143°; N3-C4-S5-H16 -84°; O1-C2-C6-C7 155°	11.35